Conformers of O=C(N[C@@H]1CSC[C@H]1OC(F)(F)F)[C@@]12CCC[C@@]13CCC[C@H]3N2, calculated (gas phase, atoms numbered as in the SMILES, hydrogens last, from a machine-learned potential, ±0.1 kcal/mol)

conformer	shape	energy above the lowest (kcal/mol)
1	O1-C2-N3-C4 0°; C2-N3-C4-C5 -87°; C7-C8-O9-C10 -111°; C8-O9-C10-F11 -63°; O1-C2-C14-C15 -55°; hydrogen bond N3-H···N23 2.15 Å	0.00
2	O1-C2-N3-C4 -7°; C2-N3-C4-C5 -68°; C7-C8-O9-C10 -138°; C8-O9-C10-F11 -57°; O1-C2-C14-C15 -46°; hydrogen bond N3-H···N23 2.08 Å	2.60
3	O1-C2-N3-C4 -8°; C2-N3-C4-C5 -92°; C7-C8-O9-C10 -140°; C8-O9-C10-F11 -57°; O1-C2-C14-C15 -48°; hydrogen bond N3-H···N23 2.09 Å	2.67
4	O1-C2-N3-C4 4°; C2-N3-C4-C5 -73°; C7-C8-O9-C10 -106°; C8-O9-C10-F11 56°; O1-C2-C14-C15 -46°; hydrogen bond N3-H···N23 2.13 Å	3.24
5	O1-C2-N3-C4 2°; C2-N3-C4-C5 -166°; C7-C8-O9-C10 -102°; C8-O9-C10-F11 -64°; O1-C2-C14-C15 138°	5.12